## Calculated geometry and vibrations (gas phase, Å, at the energy minimum)

### C=C[C@@H](OC/C=C\C(=O)OC)c1ccncc1, C13H15NO3

32
C13H15NO3
C -0.4325 -2.1033 2.0679
C 0.4701 -1.7593 1.1523
C 0.1227 -1.4317 -0.2733
O 0.5326 -0.1242 -0.6218
C -0.2066 0.8790 0.0563
C 0.2684 2.1916 -0.4751
C -0.1173 3.4049 -0.0673
C -1.1057 3.5963 1.0065
O -1.6969 2.7127 1.5833
O -1.2760 4.9005 1.2792
C -2.2144 5.1695 2.3252
C 0.7902 -2.4006 -1.2202
C 1.7609 -2.0032 -2.1297
C 2.3349 -2.9638 -2.9572
N 2.0109 -4.2572 -2.9404
C 1.0750 -4.6265 -2.0597
C 0.4471 -3.7497 -1.1875
H -1.4856 -2.1524 1.8218
H -0.1469 -2.3443 3.0814
H 1.5243 -1.7031 1.4009
H -0.9659 -1.5167 -0.3954
H -1.2795 0.7508 -0.1238
H -0.0623 0.8163 1.1369
H 1.0007 2.1181 -1.2696
H 0.2961 4.2954 -0.5163
H -3.1976 4.7915 2.0582
H -1.8924 4.6995 3.2506
H -2.2325 6.2481 2.4280
H 2.0602 -0.9691 -2.1954
H 3.0949 -2.6755 -3.6722
H 0.8175 -5.6777 -2.0536
H -0.2945 -4.1157 -0.4898

Vibrational wavenumbers, cm⁻¹: 14, 21, 37, 50, 66, 79, 109, 122, 148, 165, 178, 223, 254, 282, 329, 343, 370, 377, 384, 405, 489, 535, 579, 645, 656, 677, 708, 754, 762, 816, 829, 883, 893, 915, 952, 953, 981, 983, 1005, 1008, 1018, 1035, 1047, 1054, 1080, 1090, 1107, 1153, 1161, 1186, 1217, 1221, 1222, 1243, 1256, 1264, 1272, 1306, 1322, 1337, 1364, 1392, 1441, 1449, 1460, 1483, 1490, 1497, 1508, 1530, 1610, 1648, 1689, 1700, 1768, 2979, 3010, 3063, 3066, 3142, 3148, 3160, 3171, 3173, 3176, 3181, 3190, 3214, 3226, 3237
Zero-point energy: 7.051 eV
Entropy at 298.15 K (vibrations below 60 cm^-1 counted as 60): 558.9 J/(mol K)
Rotational constants (GHz): 1.315, 0.165, 0.150

### NCCC(=O)O/N=C/B(O)O, C4H9BN2O4

20
C4H9BN2O4
N -0.4030 0.1828 3.7509
C -0.4726 1.4206 2.9915
C 0.2616 1.4185 1.6550
C -0.3351 0.4368 0.6830
O -1.3447 -0.1847 0.8295
O 0.4708 0.3645 -0.4269
N -0.0406 -0.4998 -1.4161
C 0.7513 -0.5537 -2.4168
B 0.2663 -1.4882 -3.5874
O -0.9025 -2.1658 -3.4991
O 1.0554 -1.5894 -4.6838
H -0.8301 -0.5680 3.2255
H 0.5573 -0.0771 3.9320
H -1.5235 1.6482 2.8202
H -0.0669 2.2249 3.6046
H 0.2266 2.4050 1.1861
H 1.3177 1.1755 1.7849
H 1.6770 0.0168 -2.4233
H -1.3475 -1.9911 -2.6641
H 0.6825 -2.1758 -5.3456

Vibrational wavenumbers, cm⁻¹: 25, 40, 64, 74, 136, 146, 183, 249, 252, 282, 331, 382, 453, 468, 559, 570, 585, 646, 667, 674, 820, 848, 882, 907, 935, 970, 976, 1029, 1044, 1063, 1127, 1128, 1198, 1261, 1282, 1380, 1398, 1409, 1417, 1459, 1472, 1496, 1649, 1662, 1837, 3044, 3062, 3089, 3113, 3124, 3508, 3597, 3816, 3857
Zero-point energy: 4.194 eV
Entropy at 298.15 K (vibrations below 60 cm^-1 counted as 60): 460.6 J/(mol K)
Rotational constants (GHz): 3.833, 0.366, 0.346